Bonds broken and formed, calculated (isolated molecules, 298.15 K, bond dissociation enthalpies in kJ/mol, ±1.9 kJ/mol)

COC(C)(C)CC(N)=O + water (O) -> COC(C)(C)CC(=O)O + ammonia (N): ΔH 9.8 kJ/mol
  broken: C-N in COC(C)(C)CC(N)=O 421.0, O-H in water (O) 496.4
  formed: C-O in COC(C)(C)CC(=O)O 459.0, N-H in ammonia (N) 448.6

NC(=O)C(Br)CBr + ammonia (N) -> NCBr + NC(=O)CBr: ΔH 23.0 kJ/mol
  broken: C-C in NC(=O)C(Br)CBr 345.6, N-H in ammonia (N) 448.6
  formed: C-N in NCBr 377.2, C-H in NC(=O)CBr 394.0

C=NN + hydrogen sulfide (S) -> C=NS + ammonia (N): ΔH -41.8 kJ/mol
  broken: N-N in C=NN 256.2, S-H in hydrogen sulfide (S) 380.5
  formed: N-S in C=NS 229.9, N-H in ammonia (N) 448.6

CC(=O)C#N + chloromethane (CCl) -> CCC(=O)C#N + hydrogen chloride (Cl): ΔH -33.9 kJ/mol
  broken: C-H in CC(=O)C#N 400.6, C-Cl in chloromethane (CCl) 349.7
  formed: C-C in CCC(=O)C#N 353.1, H-Cl in hydrogen chloride (Cl) 431.1

C#CC1CC(O)C(=O)O1 + methane (C) -> C#CC1CC(C)C(=O)O1 + water (O): ΔH -41.2 kJ/mol
  broken: C-O in C#CC1CC(O)C(=O)O1 377.4, C-H in methane (C) 438.0
  formed: C-C in C#CC1CC(C)C(=O)O1 360.2, O-H in water (O) 496.4